## Geometry and vibrations (calculated, gas phase, Å, at the energy minimum)

### O=C(O)/C=C/C=C/C=C/c1cccs1, C11H10O2S

Vibrational wavenumbers, cm⁻¹: 30, 39, 40, 72, 100, 144, 160, 209, 220, 237, 317, 347, 374, 425, 490, 510, 565, 584, 600, 648, 659, 708, 709, 738, 768, 818, 846, 873, 874, 904, 916, 945, 957, 990, 1034, 1064, 1099, 1133, 1165, 1179, 1220, 1240, 1253, 1286, 1310, 1321, 1329, 1342, 1386, 1411, 1469, 1556, 1636, 1657, 1683, 1791, 3141, 3147, 3153, 3155, 3166, 3200, 3210, 3228, 3255, 3778
Zero-point energy: 4.948 eV
Entropy at 298.15 K (vibrations below 60 cm^-1 counted as 60): 493.3 J/(mol K)
Rotational constants (GHz): 3.214, 0.140, 0.134

24
O=C(O)/C=C/C=C/C=C/c1cccs1
C -0.611 0.358 -0.140
S 3.003 -2.018 1.500
C 1.650 -1.905 3.666
C 0.481 -0.385 0.429
H -1.044 1.681 -3.976
O -3.957 2.966 -3.084
O -2.885 2.953 -5.055
C 3.660 -2.753 2.900
H 0.167 0.503 -2.093
H -1.439 0.612 0.515
H 4.618 -3.243 2.851
H -0.306 -0.504 2.373
C -0.657 0.752 -1.432
H -2.586 1.745 -1.328
H 1.303 -0.640 -0.233
C 1.590 -1.508 2.350
C 2.836 -2.618 3.980
C -1.829 1.894 -3.265
C -2.998 2.645 -3.743
C 0.521 -0.766 1.722
H 3.067 -3.011 4.957
H 0.865 -1.687 4.373
C -1.760 1.494 -1.983
H -3.688 3.437 -5.284

### C[S@](=O)/C=N/CBr, C3H6BrNOS

Vibrational wavenumbers, cm⁻¹: 22, 50, 108, 173, 224, 265, 289, 352, 408, 438, 650, 687, 821, 912, 952, 958, 988, 1054, 1117, 1202, 1276, 1300, 1329, 1454, 1471, 1500, 1679, 3032, 3049, 3063, 3161, 3166, 3169
Zero-point energy: 2.499 eV
Entropy at 298.15 K (vibrations below 60 cm^-1 counted as 60): 401.3 J/(mol K)
Rotational constants (GHz): 4.287, 0.496, 0.471

13
C[S@](=O)/C=N/CBr
N -0.781 0.172 0.792
Br -3.169 -0.169 -0.558
C -2.024 -0.532 0.969
H 1.086 0.432 -1.907
O 2.761 -0.868 -0.066
S 1.857 0.231 0.339
H -1.918 -1.615 1.022
H 2.266 1.697 -1.455
H 0.277 -1.628 0.492
H -2.550 -0.140 1.832
C 1.386 1.142 -1.140
C 0.238 -0.535 0.558
H 0.571 1.814 -0.879

### C=C[C@H](CCl)O/C=C/CN, C7H12ClNO

Vibrational wavenumbers, cm⁻¹: 43, 54, 72, 87, 127, 136, 211, 246, 267, 298, 313, 373, 403, 454, 517, 630, 698, 806, 811, 851, 853, 927, 954, 956, 965, 1011, 1015, 1049, 1100, 1150, 1160, 1172, 1217, 1233, 1282, 1288, 1314, 1324, 1347, 1370, 1376, 1431, 1466, 1493, 1516, 1653, 1698, 1709, 2985, 3044, 3057, 3096, 3145, 3158, 3164, 3189, 3209, 3241, 3501, 3592
Zero-point energy: 5.010 eV
Entropy at 298.15 K (vibrations below 60 cm^-1 counted as 60): 455.8 J/(mol K)
Rotational constants (GHz): 2.336, 0.469, 0.424

22
C=C[C@H](CCl)O/C=C/CN
C -0.338 -1.785 0.560
C 1.301 2.055 -1.499
H 1.098 0.623 0.164
H 1.360 -3.029 0.618
O -1.619 0.162 -0.050
C -2.292 -0.920 1.876
H 1.427 -1.515 1.673
H 1.758 2.852 -0.909
C -0.771 0.937 -0.779
H -0.406 0.070 1.629
H -1.315 1.430 -1.574
N 2.389 1.323 -2.150
C 0.880 -2.128 0.969
H 0.607 2.534 -2.200
Cl -1.819 -1.694 3.404
C -1.069 -0.572 1.042
H -2.839 -0.015 2.119
H 2.930 1.941 -2.739
H -2.940 -1.608 1.340
H -0.882 -2.403 -0.146
C 0.535 1.137 -0.601
H 2.005 0.602 -2.747

### C=C[C@H](CCl)O/C=C\CN, C7H12ClNO

Vibrational wavenumbers, cm⁻¹: 18, 37, 62, 76, 98, 148, 187, 233, 253, 293, 329, 370, 446, 484, 549, 648, 699, 763, 796, 857, 870, 925, 936, 945, 959, 1019, 1022, 1077, 1089, 1134, 1156, 1161, 1183, 1233, 1268, 1282, 1314, 1329, 1344, 1377, 1398, 1457, 1465, 1476, 1516, 1656, 1692, 1725, 3026, 3032, 3064, 3093, 3144, 3160, 3162, 3165, 3199, 3240, 3498, 3586
Zero-point energy: 5.004 eV
Entropy at 298.15 K (vibrations below 60 cm^-1 counted as 60): 460.9 J/(mol K)
Rotational constants (GHz): 1.235, 0.669, 0.458

22
C=C[C@H](CCl)O/C=C\CN
H -0.301 -1.309 -2.603
H -1.057 3.456 2.882
N -0.248 3.052 2.430
C 0.691 0.813 -0.145
C 0.397 -1.628 -1.837
H 1.488 2.638 0.410
H -1.389 1.785 1.111
H 0.050 2.277 3.008
H 1.842 -2.340 -3.197
Cl -1.733 -2.088 1.599
C -0.037 -1.398 -0.421
O -0.381 -0.034 -0.210
H 1.600 0.456 -0.615
H 2.270 -2.487 -1.405
H -1.111 -3.253 -0.342
H -0.998 3.402 0.530
C 1.564 -2.180 -2.166
H 0.761 -1.692 0.269
C -1.281 -2.204 -0.119
C 0.605 2.014 0.424
H -2.119 -1.832 -0.702
C -0.613 2.553 1.099

### C#CNC(=S)NC#CC, C6H6N2S

Vibrational wavenumbers, cm⁻¹: 31, 66, 67, 103, 138, 228, 249, 333, 360, 404, 413, 432, 479, 499, 518, 605, 622, 704, 762, 909, 1054, 1060, 1080, 1235, 1286, 1340, 1422, 1490, 1495, 1507, 1560, 2199, 2357, 3051, 3125, 3128, 3466, 3559, 3630
Zero-point energy: 2.911 eV
Entropy at 298.15 K (vibrations below 60 cm^-1 counted as 60): 429.7 J/(mol K)
Rotational constants (GHz): 2.124, 0.786, 0.576

15
C#CNC(=S)NC#CC
C 2.352 1.965 -0.009
S -1.146 1.671 1.711
N 1.251 2.177 0.733
H -3.300 -2.435 0.280
C 3.312 1.721 -0.696
N 0.301 0.238 -0.020
H 4.168 1.528 -1.293
H -2.830 -2.724 -1.395
C -2.459 -2.654 -0.375
C 0.158 1.331 0.776
H 1.156 0.142 -0.550
C -0.638 -0.728 -0.133
H -2.048 -3.621 -0.089
C -1.453 -1.605 -0.254
H 1.177 2.995 1.313

### FC(F)(F)OC/N=C/CCl, C4H5ClF3NO

Vibrational wavenumbers, cm⁻¹: 11, 47, 78, 99, 160, 212, 256, 330, 375, 440, 450, 568, 625, 638, 712, 764, 863, 912, 983, 1043, 1073, 1099, 1130, 1194, 1212, 1265, 1284, 1302, 1321, 1395, 1445, 1482, 1509, 1737, 3073, 3093, 3119, 3127, 3174
Zero-point energy: 2.703 eV
Entropy at 298.15 K (vibrations below 60 cm^-1 counted as 60): 425.8 J/(mol K)
Rotational constants (GHz): 2.788, 0.387, 0.369

15
FC(F)(F)OC/N=C/CCl
N -0.006 -0.905 0.738
Cl 2.915 -2.460 -0.859
F -0.575 3.169 -1.155
H 0.802 -0.445 -1.119
H 0.707 -3.023 -1.396
C 1.162 -2.549 -0.530
H -0.107 0.808 1.856
C -0.546 0.394 0.951
F -2.291 2.203 -0.282
C 0.625 -1.171 -0.328
H -1.625 0.303 1.074
H 1.009 -3.151 0.358
C -0.977 2.421 -0.145
F -0.824 3.118 0.987
O -0.269 1.287 -0.147